Conformers of COC(C#N)(CCF)OC (computed, gas phase, atoms numbered as in the SMILES, hydrogens last, from a machine-learned potential, ±0.1 kcal/mol)

conformer	shape	ΔE (kcal/mol)
1	C1-O2-C3-C4 58°; O2-C3-C6-C7 179°; C3-C6-C7-F8 -80°; O2-C3-O9-C10 -60°	0.00
2	C1-O2-C3-C4 58°; O2-C3-C6-C7 -62°; C3-C6-C7-F8 -179°; O2-C3-O9-C10 -64°	0.28
3	C1-O2-C3-C4 -56°; O2-C3-C6-C7 51°; C3-C6-C7-F8 -85°; O2-C3-O9-C10 56°	0.33
4	C1-O2-C3-C4 177°; O2-C3-C6-C7 -49°; C3-C6-C7-F8 -70°; O2-C3-O9-C10 60°	1.47
5	C1-O2-C3-C4 -57°; O2-C3-C6-C7 169°; C3-C6-C7-F8 70°; O2-C3-O9-C10 59°	1.54